# Heats of reaction (computed, isolated molecules, 298.15 K, ±1.7 to 4 kJ/mol)

reaction	ΔH (kJ/mol)	ΔG (kJ/mol)
OCCOCCc1ccccc1 + nitric acid (O[N+](=O)[O-]) ⇌ O=[N+]([O-])c1cccc(CCOCCO)c1 + water (O)	-128.4	-120.0
OCCOCF ⇌ C=COCF + water (O)	33.6	-10.6
OCCOCO ⇌ O=COCCO + hydrogen ([H][H])	18.8	-18.1
OCCOCc1ccccc1 + methane (C) ⇌ CCOCc1ccccc1 + methanol (CO)	28.0	18.2
OCOCC1CC1 + chlorine (ClCl) ⇌ OCOCC1(Cl)CC1 + hydrogen chloride (Cl)	-123.3	-118.0
OCOCO + chlorine (ClCl) ⇌ OCOC(O)Cl + hydrogen chloride (Cl)	-139.6	-136.5
OCOCS ⇌ O=COCS + hydrogen ([H][H])	17.7	-16.6
SCOCBr + hydrogen chloride (Cl) ⇌ SCOCCl + hydrogen bromide (Br)	7.2	6.7
SCOCc1ccccc1 + nitric acid (O[N+](=O)[O-]) ⇌ O=[N+]([O-])c1ccc(COCS)cc1 + water (O)	-126.6	-120.6
c1ccc(COCc2ccccc2)cc1 + nitric acid (O[N+](=O)[O-]) ⇌ O=[N+]([O-])c1ccccc1COCc1ccccc1 + water (O)	-118.7	-112.1
c1ccc(COCc2ccncc2)cc1 + methane (C) ⇌ methoxymethylbenzene (COCc1ccccc1) + Cc1ccncc1	19.3	3.8
c1ccc(OCOCOc2ccccc2)cc1 + chlorine (ClCl) ⇌ Clc1cccc(OCOCOc2ccccc2)c1 + hydrogen chloride (Cl)	-110.3	-108.5